Reaction thermochemistry, calculated (isolated molecules, 298.15 K, ±0.02 eV)

reaction	type	ΔH (eV)
O=COCC[SiH3] + methane, C → CC[SiH3] + methyl formate, COC=O	exchange of groups with methane	0.246
O=COCC[SiH3] + chlorine, ClCl → O=COC(Cl)C[SiH3] + hydrogen chloride, Cl	chlorination of a saturated carbon	-1.291
O=COCC[SiH3] + chlorine, ClCl → O=COCC([SiH3])Cl + hydrogen chloride, Cl	chlorination of a saturated carbon	-1.149
O=COCC[SiH3] + hydrogen peroxide, OO → O=C(O)OCC[SiH3] + water, O	oxidation of the C(=O)-H group with hydrogen peroxide	-3.532
O=COCC[SiH3] + water, O → formic acid, O=CO + OCC[SiH3]	hydrolysis of the C(=O)-O bond	0.207
O=COCC[SiH3] + methane, C → CCOC=O + C[SiH3]	exchange of groups with methane	-0.009
C=CS(=O)(=O)CC + bromine, BrBr → CCS(=O)(=O)C(Br)CBr	addition of bromine to the C=C bond	-1.107
C=CS(=O)(=O)CC + 1,3-butadiene, C=CC=C → CCS(=O)(=O)C1CC=CCC1	Diels-Alder reaction with 1,3-butadiene	-1.873
C=CS(=O)(=O)CC + hydrogen chloride, Cl → CCS(=O)(=O)CCCl	addition of hydrogen chloride to the C=C bond	-0.706
C=CS(=O)(=O)CC + water, O → CCS(=O)(=O)CCO	addition of water to the C=C bond	-0.554
C=CS(=O)(=O)CC + water, O → CCS(=O)(=O)C(C)O	addition of water to the C=C bond	-0.675
C=CS(=O)(=O)CC + hydrogen bromide, Br → CCS(=O)(=O)CCBr	addition of hydrogen bromide to the C=C bond	-0.773
C=CS(=O)(=O)CC + chlorine, ClCl → C=CS(=O)(=O)C(C)Cl + hydrogen chloride, Cl	chlorination of a saturated carbon	-1.140
C=CS(=O)(=O)CC + chlorine, ClCl → C=CS(=O)(=O)CCCl + hydrogen chloride, Cl	chlorination of a saturated carbon	-1.130
C=CS(=O)(=O)CCBr + ammonia, N → C=CS(=O)(=O)CCN + hydrogen bromide, Br	exchange of bromine for amino	0.123
C=CS(=O)(=O)CCBr + chlorine, ClCl → C=CS(=O)(=O)CC(Cl)Br + hydrogen chloride, Cl	chlorination of a saturated carbon	-1.066
C=CS(=O)(=O)CCBr + chlorine, ClCl → C=CS(=O)(=O)C(Cl)CBr + hydrogen chloride, Cl	chlorination of a saturated carbon	-1.084
C=CS(=O)(=O)CCBr + water, O → CC(O)S(=O)(=O)CCBr	addition of water to the C=C bond	-0.677
C=CS(=O)(=O)CCBr + hydrogen bromide, Br → O=S(=O)(CCBr)CCBr	addition of hydrogen bromide to the C=C bond	-0.794
C=CS(=O)(=O)CCBr + water, O → O=S(=O)(CCO)CCBr	addition of water to the C=C bond	-0.552
C=CS(=O)(=O)CCBr + bromine, BrBr → O=S(=O)(CCBr)C(Br)CBr	addition of bromine to the C=C bond	-1.032
C=CS(=O)(=O)CCBr + hydrogen chloride, Cl → O=S(=O)(CCCl)CCBr	addition of hydrogen chloride to the C=C bond	-0.689
C=CS(=O)(=O)CCCN + methane, C → C=CS(C)(=O)=O + CCCN	exchange of groups with methane	0.197
C=CS(=O)(=O)CCCN + chlorine, ClCl → C=CS(=O)(=O)C(Cl)CCN + hydrogen chloride, Cl	chlorination of a saturated carbon	-1.143
C=CS(=O)(=O)CCCN + hydrogen chloride, Cl → CC(Cl)S(=O)(=O)CCCN	addition of hydrogen chloride to the C=C bond	-0.711
C=CS(=O)(=O)CCCN + 1,3-butadiene, C=CC=C → NCCCS(=O)(=O)C1CC=CCC1	Diels-Alder reaction with 1,3-butadiene	-1.870
C=CS(=O)(=O)CCCN + hydrogen chloride, Cl → NCCCS(=O)(=O)CCCl	addition of hydrogen chloride to the C=C bond	-0.698
C=CS(=O)(=O)CCCN + bromine, BrBr → NCCCS(=O)(=O)C(Br)CBr	addition of bromine to the C=C bond	-1.061
C=CS(=O)(=O)CCCN + hydrogen bromide, Br → CC(Br)S(=O)(=O)CCCN	addition of hydrogen bromide to the C=C bond	-0.748
C=CS(=O)(=O)CCCN + water, O → NCCCS(=O)(=O)CCO	addition of water to the C=C bond	-0.569
C=CS(=O)(=O)CCCl + methane, C → C=CS(C)(=O)=O + chloroethane, CCCl	exchange of groups with methane	0.043
C=CS(=O)(=O)CCCl + bromine, BrBr → O=S(=O)(CCCl)C(Br)CBr	addition of bromine to the C=C bond	-1.098
C=CS(=O)(=O)CCCl + 1,3-butadiene, C=CC=C → O=S(=O)(CCCl)C1CC=CCC1	Diels-Alder reaction with 1,3-butadiene	-1.901
C=CS(=O)(=O)CCCl + hydrogen, [H][H] → CCS(=O)(=O)CCCl	hydrogenation of the C=C bond	-1.490
C=CS(=O)(=O)CCCl + methane, C → C=CS(=O)(=O)CC + chloromethane, CCl	exchange of groups with methane	0.085
C=CS(=O)(=O)CCCl + chlorine, ClCl → C=CS(=O)(=O)C(Cl)CCl + hydrogen chloride, Cl	chlorination of a saturated carbon	-1.072
C=CS(=O)(=O)CCCl + water, O → CC(O)S(=O)(=O)CCCl	addition of water to the C=C bond	-0.667
C=CS(=O)(=O)CCCl + water, O → C=CS(=O)(=O)CCO + hydrogen chloride, Cl	exchange of chlorine for hydroxyl	0.115
C=CS(=O)(=O)CCF + bromine, BrBr → O=S(=O)(CCF)C(Br)CBr	addition of bromine to the C=C bond	-1.013
C=CS(=O)(=O)CCF + hydrogen, [H][H] → CCS(=O)(=O)CCF	hydrogenation of the C=C bond	-1.486
C=CS(=O)(=O)CCF + hydrogen bromide, Br → CC(Br)S(=O)(=O)CCF	addition of hydrogen bromide to the C=C bond	-0.796
C=CS(=O)(=O)CCF + methane, C → C=CS(=O)(=O)CC + fluoromethane, CF	exchange of groups with methane	0.180
C=CS(=O)(=O)CCF + hydrogen bromide, Br → O=S(=O)(CCF)CCBr	addition of hydrogen bromide to the C=C bond	-0.786
C=CS(=O)(=O)CCF + methane, C → C=CS(C)(=O)=O + CCF	exchange of groups with methane	0.064
C=CS(=O)(=O)CCF + water, O → O=S(=O)(CCO)CCF	addition of water to the C=C bond	-0.577
C=CS(=O)(=O)CCF + water, O → CC(O)S(=O)(=O)CCF	addition of water to the C=C bond	-0.630